Bonds broken and formed, calculated (gas phase, 298.15 K, bond dissociation enthalpies in kJ/mol, ±2 kJ/mol):

CP(C)CC(Cl)CN + C → CC(Cl)CP(C)C + CN
Broken: C-C in CP(C)CC(Cl)CN 336.7, C-H in C 438.0
Formed: C-C in CC(Cl)CP(C)C 364.4, C-H in CN 387.8
ΔH = 774.7 - 752.2 = 22.5 kJ/mol